# Enthalpies of homolysis of CC1(F)CCCC1, computed (isolated molecules, 298.15 K, from a machine-learned potential, ±0.019 eV)

| bond | radicals formed | enthalpy of homolysis (eV) |
| --- | --- | --- |
| C-C | methyl radical ([CH3]) + F[C]1CCCC1 | 3.981 |
| C-F | C[C]1CCCC1 + fluorine atom ([F]) | 4.971 |
| C-H | [CH2]C1(F)CCCC1 + hydrogen atom ([H]) | 4.453 |
| C-H | CC1(F)[CH]CCC1 + hydrogen atom ([H]) | 4.228 |
| C-H | CC1(F)C[CH]CC1 + hydrogen atom ([H]) | 4.189 |